**Acidities (calculated, isolated molecules, 298.15 K, ±1.9 kJ/mol)**

C=CCCC(C#N)C=C:

{"ion_formed": "C=CCC[C-](C#N)C=C", "atom": "C", "deprotonation_enthalpy_kj_per_mol": 1477.0}

C=CCCC(N)C=C:

{"ion_formed": "C=CCCC([NH-])C=C", "atom": "N", "deprotonation_enthalpy_kj_per_mol": 1622.1}

C=CCCC(S)C=C:

{"ion_formed": "C=CCCC([S-])C=C", "atom": "S", "deprotonation_enthalpy_kj_per_mol": 1455.6}